**Bonds broken and formed (computed, gas phase, 298.15 K, bond dissociation enthalpies in kcal/mol, ±0.6 kcal/mol)**

NC(Cc1ccccc1)C(=O)NC[N+](=O)[O-] + N -> NCC(N)C(=O)NC[N+](=O)[O-] + c1ccccc1; broken C-C in NC(Cc1ccccc1)C(=O)NC[N+](=O)[O-] 104.9, N-H in N 107.2; formed C-N in NCC(N)C(=O)NC[N+](=O)[O-] 89.7, C-H in c1ccccc1 112.6; ΔH 212.1 - 202.3 = 9.8 kcal/mol

COc1ccccn1 + O -> COc1ccc(O)cn1 + [H][H]; broken C-H in COc1ccccn1 114.6, O-H in O 118.6; formed C-O in COc1ccc(O)cn1 110.9, H-H in [H][H] 104.1; ΔH 233.2 - 215.0 = 18.2 kcal/mol